Vibrations of O=C(O)C#CCCO, C5H6O3 (calculated, isolated molecules, harmonic)

Harmonic vibrations (cm^-1): 20, 58, 108, 139, 211, 347, 362, 391, 454, 550, 599, 604, 719, 767, 865, 922, 1069, 1074, 1106, 1205, 1211, 1250, 1356, 1391, 1396, 1426, 1466, 1518, 1792, 2307, 3031, 3055, 3104, 3120, 3766, 3815
Zero-point energy: 66.6 kcal/mol
Entropy at 298.15 K (vibrations below 60 cm^-1 counted as 60): 388.8 J/(mol K)
Rotational constants (GHz): 4.968, 0.872, 0.760